## Calculated enthalpies of homolysis (gas phase, 298.15 K, ±2 kJ/mol)

### COCC(C)(C)S(C)(=O)=O

bond	radicals formed	enthalpy of homolysis (kJ/mol)
C-S	COCC(C)(C)[S](=O)=O + methyl radical, [CH3]	294.6
C-S	COC[C](C)C + C[S](=O)=O	301.2
C-O	methyl radical, [CH3] + CC(C)(C[O])S(C)(=O)=O	352.4
C-C	[CH2]OC + C[C](C)S(C)(=O)=O	355.7
C-O	methoxy radical, C[O] + [CH2]C(C)(C)S(C)(=O)=O	359.0
C-C	COC[C](C)S(C)(=O)=O + methyl radical, [CH3]	375.0
C-H	CO[CH]C(C)(C)S(C)(=O)=O + hydrogen atom, [H]	393.2
C-H	[CH2]OCC(C)(C)S(C)(=O)=O + hydrogen atom, [H]	405.9
C-H	[CH2]C(C)(COC)S(C)(=O)=O + hydrogen atom, [H]	422.4
C-H	[CH2]S(=O)(=O)C(C)(C)COC + hydrogen atom, [H]	435.4

### CSC(C)(C)CBr

bond	radicals formed	enthalpy of homolysis (kJ/mol)
C-S	C[S] + C[C](C)CBr	276.9
C-Br	[CH2]C(C)(C)SC + bromine atom, [Br]	294.8
C-S	methyl radical, [CH3] + CC(C)([S])CBr	308.8
C-C	CS[C](C)CBr + methyl radical, [CH3]	325.7
C-C	CS[C](C)C + [CH2]Br	347.8
C-H	[CH2]SC(C)(C)CBr + hydrogen atom, [H]	392.2
C-H	CSC(C)(C)[CH]Br + hydrogen atom, [H]	411.6
C-H	[CH2]C(C)(CBr)SC + hydrogen atom, [H]	421.7

### CSC(C)(C)CC(C)=O

bond	radicals formed	enthalpy of homolysis (kJ/mol)
C-S	C[S] + C[C](C)CC(C)=O	288.4
C-S	methyl radical, [CH3] + CC(=O)CC(C)(C)[S]	303.4
C-C	CS[C](C)C + [CH2]C(C)=O	316.0
C-C	CS[C](C)CC(C)=O + methyl radical, [CH3]	336.6
C-C	[CH2]C(C)(C)SC + acetyl radical, C[C]=O	339.4
C-C	CSC(C)(C)C[C]=O + methyl radical, [CH3]	350.0
C-H	CSC(C)(C)[CH]C(C)=O + hydrogen atom, [H]	388.3
C-H	[CH2]SC(C)(C)CC(C)=O + hydrogen atom, [H]	389.7
C-H	[CH2]C(=O)CC(C)(C)SC + hydrogen atom, [H]	400.2
C-H	[CH2]C(C)(CC(C)=O)SC + hydrogen atom, [H]	421.5

### CSC(C)(C)CC(C)C

bond	radicals formed	enthalpy of homolysis (kJ/mol)
C-S	C[S] + C[C](C)CC(C)C	286.1
C-S	methyl radical, [CH3] + CC(C)CC(C)(C)[S]	307.8
C-C	CS[C](C)C + [CH2]C(C)C	333.9
C-C	CS[C](C)CC(C)C + methyl radical, [CH3]	334.2
C-C	[CH2]C(C)(C)SC + isopropyl radical, C[CH]C	351.7
C-C	C[CH]CC(C)(C)SC + methyl radical, [CH3]	358.7
C-H	[CH2]SC(C)(C)CC(C)C + hydrogen atom, [H]	389.8
C-H	CSC(C)(C)C[C](C)C + hydrogen atom, [H]	398.0
C-H	CSC(C)(C)[CH]C(C)C + hydrogen atom, [H]	400.3
C-H	[CH2]C(C)CC(C)(C)SC + hydrogen atom, [H]	422.4
C-H	[CH2]C(C)(CC(C)C)SC + hydrogen atom, [H]	424.5

### CSC(C)(C)CC1CC1

bond	radicals formed	enthalpy of homolysis (kJ/mol)
C-S	C[S] + C[C](C)CC1CC1	296.5
C-S	methyl radical, [CH3] + CC(C)([S])CC1CC1	308.1
C-C	CS[C](C)C + [CH2]C1CC1	331.7
C-C	CS[C](C)CC1CC1 + methyl radical, [CH3]	345.6
C-H	[CH2]SC(C)(C)CC1CC1 + hydrogen atom, [H]	390.5
C-H	CSC(C)(C)[CH]C1CC1 + hydrogen atom, [H]	399.0
C-C	[CH2]C(C)(C)SC + [CH]1CC1	406.2
C-H	[CH2]C(C)(CC1CC1)SC + hydrogen atom, [H]	420.3
C-H	CSC(C)(C)C[C]1CC1 + hydrogen atom, [H]	444.9
C-H	CSC(C)(C)CC1[CH]C1 + hydrogen atom, [H]	455.1

### CSC(C)(C)CCN

bond	radicals formed	enthalpy of homolysis (kJ/mol)
C-S	C[S] + C[C](C)CCN	294.5
C-S	methyl radical, [CH3] + CC(C)([S])CCN	301.0
C-C	[CH2]C(C)(C)SC + [CH2]N	336.3
C-C	CS[C](C)C + [CH2]CN	342.5
C-C	CS[C](C)CCN + methyl radical, [CH3]	342.7
C-N	[CH2]CC(C)(C)SC + amino radical, [NH2]	354.8
C-H	CSC(C)(C)C[CH]N + hydrogen atom, [H]	378.4
C-H	[CH2]SC(C)(C)CCN + hydrogen atom, [H]	392.3
C-H	CSC(C)(C)[CH]CN + hydrogen atom, [H]	409.8
N-H	CSC(C)(C)CC[NH] + hydrogen atom, [H]	415.6
C-H	[CH2]C(C)(CCN)SC + hydrogen atom, [H]	421.2

### CSC(C)(C)CCO

bond	radicals formed	enthalpy of homolysis (kJ/mol)
C-S	C[S] + C[C](C)CCO	294.9
C-S	methyl radical, [CH3] + CC(C)([S])CCO	307.5
C-C	CS[C](C)CCO + methyl radical, [CH3]	338.8
C-C	CS[C](C)C + [CH2]CO	342.5
C-C	[CH2]C(C)(C)SC + [CH2]O	354.6
C-H	CSC(C)(C)C[CH]O + hydrogen atom, [H]	388.1
C-H	[CH2]SC(C)(C)CCO + hydrogen atom, [H]	389.9
C-O	[CH2]CC(C)(C)SC + hydroxyl radical, [OH]	390.9
C-H	CSC(C)(C)[CH]CO + hydrogen atom, [H]	412.0
C-H	[CH2]C(C)(CCO)SC + hydrogen atom, [H]	419.5
O-H	CSC(C)(C)CC[O] + hydrogen atom, [H]	438.4

### CSC(C)(C)CCl

bond	radicals formed	enthalpy of homolysis (kJ/mol)
C-S	C[S] + C[C](C)CCl	286.4
C-S	methyl radical, [CH3] + CC(C)([S])CCl	308.3
C-C	CS[C](C)CCl + methyl radical, [CH3]	340.3
C-C	CS[C](C)C + [CH2]Cl	342.2
C-Cl	[CH2]C(C)(C)SC + chlorine atom, [Cl]	351.5
C-H	[CH2]SC(C)(C)CCl + hydrogen atom, [H]	392.1
C-H	CSC(C)(C)[CH]Cl + hydrogen atom, [H]	406.2
C-H	[CH2]C(C)(CCl)SC + hydrogen atom, [H]	422.1